**Electron affinities of radicals (computed, isolated molecules, 298.15 K, machine-learned potential, ±0.6 kcal/mol)**

radical: anion, electron affinity (kcal/mol)
[O]c1cocc1C1CC1: [O-]c1cocc1C1CC1, 42.4
[CH2]S(=O)C=C=CC: [CH2-]S(=O)C=C=CC, 42.8
NC(=O)C([N]c1cccs1)C(=O)O: NC(=O)C([N-]c1cccs1)C(=O)O, 48.4
[O]N1CC([N+](=O)[O-])CC1=O: O=C1CC([N+](=O)[O-])CN1[O-], 50.3
[CH2]S(=O)(=O)OCCc1ccc(OC)cc1: [CH2-]S(=O)(=O)OCCc1ccc(OC)cc1, 56.4
O=C(NC[S])OCc1ccccc1: O=C(NC[S-])OCc1ccccc1, 58.5
NC(=O)[C](Nc1cccs1)C(=O)O: NC(=O)[C-](Nc1cccs1)C(=O)O, 59.8
O=C1[CH]C([N+](=O)[O-])CN1O: O=C1[CH-]C([N+](=O)[O-])CN1O, 65.5
N=C([O])Cc1cccs1: N=C([O-])Cc1cccs1, 72.0
O=C([N]CS)OCc1ccccc1: O=C([N-]CS)OCc1ccccc1, 72.4
[O]B(O)c1ccc2c(c1)CCCC2: [O-]B(O)c1ccc2c(c1)CCCC2, 74.9
[O]C(=O)C1=NCCO1: O=C([O-])C1=NCCO1, 87.9
[O]C(=O)c1cncc(-c2ccccc2)c1: O=C([O-])c1cncc(-c2ccccc2)c1, 89.9